Computed conformers (isolated molecules, atoms numbered as in the SMILES, hydrogens last, ±0.1 kcal/mol)

CCC/C=C/N(C)C:

conformer	shape	relative energy (kcal/mol)
1	C1-C2-C3-C4 -178°; C2-C3-C4-C5 -121°; C4-C5-N6-C7 -8°	0.00
2	C1-C2-C3-C4 -178°; C2-C3-C4-C5 -113°; C4-C5-N6-C7 143°	0.02
3	C1-C2-C3-C4 66°; C2-C3-C4-C5 -112°; C4-C5-N6-C7 8°	0.03
4	C1-C2-C3-C4 63°; C2-C3-C4-C5 117°; C4-C5-N6-C7 9°	0.45
5	C1-C2-C3-C4 179°; C2-C3-C4-C5 4°; C4-C5-N6-C7 143°	0.79

CCC/C=C\N(C)C:

conformer	shape	relative energy (kcal/mol)
1	C1-C2-C3-C4 -179°; C2-C3-C4-C5 -113°; C4-C5-N6-C7 -164°	0.00
2	C1-C2-C3-C4 -61°; C2-C3-C4-C5 -90°; C4-C5-N6-C7 -12°	0.49